Computed conformers (gas phase, atoms numbered as in the SMILES, hydrogens last, machine-learned potential, ±0.4 kJ/mol):

**COc1ccc(-c2cccc(C(F)F)c2)cc1**

conformer: shape, energy above the lowest (kJ/mol)
1: C1-O2-C3-C4 -179°; C5-C6-C7-C8 38°; C10-C11-C12-F13 25°, 0.00
2: C1-O2-C3-C4 -1°; C5-C6-C7-C8 -142°; C10-C11-C12-F13 44°, 0.18
3: C1-O2-C3-C4 1°; C5-C6-C7-C8 38°; C10-C11-C12-F13 33°, 0.22
4: C1-O2-C3-C4 1°; C5-C6-C7-C8 -37°; C10-C11-C12-F13 35°, 0.68
5: C1-O2-C3-C4 2°; C5-C6-C7-C8 142°; C10-C11-C12-F13 28°, 0.72

**O=S(=O)(Nc1ccccc1)[C@@]12CCCCC[C@@H]1NCS2**

1: O1-S2-N4-C5 177°; S2-N4-C5-C6 -60°; O1-S2-C11-C12 -174°; hydrogen bond N18-H···O1 2.10 Å, 0.00
2: O1-S2-N4-C5 -176°; S2-N4-C5-C6 54°; O1-S2-C11-C12 -52°; hydrogen bond N18-H···O3 2.14 Å, 11.88
3: O1-S2-N4-C5 0°; S2-N4-C5-C6 138°; O1-S2-C11-C12 178°; hydrogen bond N18-H···O1 2.14 Å, 13.63

**NS(=O)(=O)[C@@]12CCCN[C@@H]1SCCC2**

1: H15-N1-S2-O3 167°; N1-S2-C5-C6 171°; S2 on C5 equatorial; C14 on C5 axial; S11 on C10 equatorial; S2 on C5 axial; C6 on C5 equatorial; N9 on C10 axial, 0.00
2: H15-N1-S2-O3 -121°; N1-S2-C5-C6 175°; S2 on C5 axial; C14 on C5 equatorial; S11 on C10 axial; S2 on C5 equatorial; C6 on C5 axial; N9 on C10 equatorial; hydrogen bond N9-H···O4 2.23 Å, 6.51
3: H15-N1-S2-O3 132°; N1-S2-C5-C6 -71°; S2 on C5 equatorial; C14 on C5 axial; S11 on C10 equatorial; S2 on C5 axial; C6 on C5 equatorial; N9 on C10 axial, 7.63
4: H15-N1-S2-O3 74°; N1-S2-C5-C6 -63°; hydrogen bond N1-H···N9 2.20 Å, 7.68
5: H15-N1-S2-O3 -2°; N1-S2-C5-C6 57°; S2 on C5 axial; C14 on C5 equatorial; S11 on C10 axial; S2 on C5 equatorial; C6 on C5 axial; N9 on C10 equatorial, 8.13

**N#Cc1cc2ccc(O)cc2o1**

1: C7-C8-O9-H16 -180°, 0.00
2: C7-C8-O9-H16 0°, 0.50